# Computed enthalpies of homolysis (gas phase, 298.15 K, some bonds left out, ±0.02 eV)

## CN=CCc1ccc(OC)cc1

bond: radicals formed | enthalpy of homolysis (eV)
C-O: CN=CCc1ccc([O])cc1 + methyl radical ([CH3]) | 2.779
C-N: methyl radical ([CH3]) + COc1ccc(CC=[N])cc1 | 3.226
C-C: [CH]=NC + [CH2]c1ccc(OC)cc1 | 3.359
C-H: CN=C[CH]c1ccc(OC)cc1 + hydrogen atom ([H]) | 3.609
C-H: [CH2]N=CCc1ccc(OC)cc1 + hydrogen atom ([H]) | 3.865
C-C: [CH2]C=NC + COc1cc[c]cc1 | 4.009
C-H: [CH2]Oc1ccc(CC=NC)cc1 + hydrogen atom ([H]) | 4.229
C-H: CN=[C]Cc1ccc(OC)cc1 + hydrogen atom ([H]) | 4.231
C-O: CN=CCc1cc[c]cc1 + methoxy radical (C[O]) | 4.413
C-H: CN=CCc1c[c]c(OC)cc1 + hydrogen atom ([H]) | 4.877
C-H: CN=CCc1[c]cc(OC)cc1 + hydrogen atom ([H]) | 4.883

## OCc1ncc(C(F)(F)F)cn1

C-H: O[CH]c1ncc(C(F)(F)F)cn1 + hydrogen atom ([H]) | 3.424
C-O: hydroxyl radical ([OH]) + [CH2]c1ncc(C(F)(F)F)cn1 | 3.694
C-C: [CH2]O + FC(F)(F)c1cn[c]nc1 | 4.365
C-H: OCc1n[c]c(C(F)(F)F)cn1 + hydrogen atom ([H]) | 4.667
O-H: [O]Cc1ncc(C(F)(F)F)cn1 + hydrogen atom ([H]) | 4.743
C-C: OCc1nc[c]cn1 + F[C](F)F | 4.770
C-F: OCc1ncc([C](F)F)cn1 + fluorine atom ([F]) | 5.175

## O=C(CB(O)O)OO

O-O: [O]C(=O)CB(O)O + hydroxyl radical ([OH]) | 1.907
C-O: O=[C]CB(O)O + [O]O | 3.501
C-H: O=C([CH]B(O)O)OO + hydrogen atom ([H]) | 4.091
O-H: [O]OC(=O)CB(O)O + hydrogen atom ([H]) | 4.113
C-B: [CH2]C(=O)OO + O[B]O | 4.415
O-H: [O]B(O)CC(=O)OO + hydrogen atom ([H]) | 5.129
B-O: O=C(C[B]O)OO + hydroxyl radical ([OH]) | 6.594

## C#CCC#CCCc1ccccc1

C-C: C#CCC#C[CH2] + benzyl radical ([CH2]c1ccccc1) | 2.912
C-H: C#C[CH]C#CCCc1ccccc1 + hydrogen atom ([H]) | 3.486
C-H: C#CCC#CC[CH]c1ccccc1 + hydrogen atom ([H]) | 3.884
C-H: C#CCC#C[CH]Cc1ccccc1 + hydrogen atom ([H]) | 3.891
C-C: C#CCC#CC[CH2] + phenyl radical ([c]1ccccc1) | 4.520
C-C: C#C[CH2] + [C]#CCCc1ccccc1 | 4.811
C-C: [C]#C + [CH2]C#CCCc1ccccc1 | 4.823
C-H: C#CCC#CCCc1[c]cccc1 + hydrogen atom ([H]) | 4.870
C-H: C#CCC#CCCc1c[c]ccc1 + hydrogen atom ([H]) | 4.877
C-H: C#CCC#CCCc1cc[c]cc1 + hydrogen atom ([H]) | 4.889
C-C: [C]#CCC#C + [CH2]Cc1ccccc1 | 5.473
C-H: [C]#CCC#CCCc1ccccc1 + hydrogen atom ([H]) | 5.789